**Effects of one substituent (computed, gas phase, 298.15 K, from a machine-learned potential, ±2 kJ/mol)**

Addition of methanol to the carbonyl group with CO

substituent,molecule,product,reaction enthalpy (kJ/mol)
amino,C#CCC(=O)CN,C#CCC(O)(CN)OC,-46
cyano,C#CCC(=O)CC#N,C#CCC(O)(CC#N)OC,-54
chloro,C#CCC(=O)CCl,C#CCC(O)(CCl)OC,-55
hydroxymethyl,C#CCC(=O)CCO,C#CCC(O)(CCO)OC,-46
methyl,C#CCC(=O)CC,C#CCC(O)(CC)OC,-42
carboxy,C#CCC(=O)CC(=O)O,C#CCC(O)(CC(=O)O)OC,-57
mercapto,C#CCC(=O)CS,C#CCC(O)(CS)OC,-56
tert-butyl,C#CCC(=O)CC(C)(C)C,C#CCC(O)(CC(C)(C)C)OC,-32
cyclopropyl,C#CCC(=O)CC1CC1,C#CCC(O)(CC1CC1)OC,-44
methoxycarbonyl,C#CCC(=O)CC(=O)OC,C#CCC(O)(CC(=O)OC)OC,-54
acetoxy,C#CCC(=O)COC(C)=O,C#CCC(O)(COC(C)=O)OC,-54
phenyl,C#CCC(=O)Cc1ccccc1,C#CCC(O)(Cc1ccccc1)OC,-47
benzyl,C#CCC(=O)CCc1ccccc1,C#CCC(O)(CCc1ccccc1)OC,-45
trifluoromethyl,C#CCC(=O)CC(F)(F)F,C#CCC(O)(CC(F)(F)F)OC,-48
ethynyl,C#CCC(=O)CC#C,C#CCC(O)(CC#C)OC,-51
nitrooxy,C#CCC(=O)CO[N+](=O)[O-],C#CCC(O)(CO[N+](=O)[O-])OC,-47
dimethoxyphosphoryloxy,C#CCC(=O)COP(=O)(OC)OC,C#CCC(O)(COP(=O)(OC)OC)OC,-50
nitro,C#CCC(=O)C[N+](=O)[O-],C#CCC(O)(C[N+](=O)[O-])OC,-63
bromo,C#CCC(=O)CBr,C#CCC(O)(CBr)OC,-53
acetamido,C#CCC(=O)CNC(C)=O,C#CCC(O)(CNC(C)=O)OC,-56

Bond dissociation enthalpy

substituent,molecule,product,bond dissociation enthalpy (kJ/mol)
acetyl,CC(=O)N1CCOC(S(C)(=O)=O)C1,CC(=O)N1[CH]C(S(C)(=O)=O)OCC1 + [H],373
hydroxy,CS(=O)(=O)C1CN(O)CCO1,CS(=O)(=O)C1[CH]N(O)CCO1 + [H],407
acetoxy,CC(=O)ON1CCOC(S(C)(=O)=O)C1,CC(=O)ON1[CH]C(S(C)(=O)=O)OCC1 + [H],401
tert-butyl,CC(C)(C)N1CCOC(S(C)(=O)=O)C1,CC(C)(C)N1[CH]C(S(C)(=O)=O)OCC1 + [H],369
acetamido,CC(=O)NN1CCOC(S(C)(=O)=O)C1,CC(=O)NN1[CH]C(S(C)(=O)=O)OCC1 + [H],386
carbamoyl,CS(=O)(=O)C1CN(C(N)=O)CCO1,CS(=O)(=O)C1[CH]N(C(N)=O)CCO1 + [H],376
carboxy,CS(=O)(=O)C1CN(C(=O)O)CCO1,CS(=O)(=O)C1[CH]N(C(=O)O)CCO1 + [H],383
methoxy,CON1CCOC(S(C)(=O)=O)C1,CON1[CH]C(S(C)(=O)=O)OCC1 + [H],388
benzyl,CS(=O)(=O)C1CN(Cc2ccccc2)CCO1,CS(=O)(=O)C1[CH]N(Cc2ccccc2)CCO1 + [H],378
cyano,CS(=O)(=O)C1CN(C#N)CCO1,CS(=O)(=O)C1[CH]N(C#N)CCO1 + [H],404
ethyl,CCN1CCOC(S(C)(=O)=O)C1,CCN1[CH]C(S(C)(=O)=O)OCC1 + [H],375
phenyl,CS(=O)(=O)C1CN(c2ccccc2)CCO1,CS(=O)(=O)C1[CH]N(c2ccccc2)CCO1 + [H],365
isopropyl,CC(C)N1CCOC(S(C)(=O)=O)C1,CC(C)N1[CH]C(S(C)(=O)=O)OCC1 + [H],381
methoxycarbonyl,COC(=O)N1CCOC(S(C)(=O)=O)C1,COC(=O)N1[CH]C(S(C)(=O)=O)OCC1 + [H],384
ethynyl,C#CN1CCOC(S(C)(=O)=O)C1,C#CN1[CH]C(S(C)(=O)=O)OCC1 + [H],392
formyl,CS(=O)(=O)C1CN(C=O)CCO1,CS(=O)(=O)C1[CH]N(C=O)CCO1 + [H],380
nitro,CS(=O)(=O)C1CN([N+](=O)[O-])CCO1,CS(=O)(=O)C1[CH]N([N+](=O)[O-])CCO1 + [H],383
aminomethyl,CS(=O)(=O)C1CN(CN)CCO1,CS(=O)(=O)C1[CH]N(CN)CCO1 + [H],374
cyclopropyl,CS(=O)(=O)C1CN(C2CC2)CCO1,CS(=O)(=O)C1[CH]N(C2CC2)CCO1 + [H],388
vinyl,C=CN1CCOC(S(C)(=O)=O)C1,C=CN1[CH]C(S(C)(=O)=O)OCC1 + [H],370

substituent,molecule,product,bond dissociation enthalpy (kJ/mol)
acetyl,C=Cc1ccccc1C(C)=O,C=Cc1ccc[c]c1C(C)=O + [H],465
phenyl,C=Cc1ccccc1-c1ccccc1,C=Cc1ccc[c]c1-c1ccccc1 + [H],472
methylthio,C=Cc1ccccc1SC,C=Cc1ccc[c]c1SC + [H],467
tert-butyl,C=Cc1ccccc1C(C)(C)C,C=Cc1ccc[c]c1C(C)(C)C + [H],460
methoxycarbonyl,C=Cc1ccccc1C(=O)OC,C=Cc1ccc[c]c1C(=O)OC + [H],473
vinyl,C=Cc1ccccc1C=C,C=Cc1[c]cccc1C=C + [H],470
formyl,C=Cc1ccccc1C=O,C=Cc1ccc[c]c1C=O + [H],473
methoxy,C=Cc1ccccc1OC,C=Cc1ccc[c]c1OC + [H],470
cyclopropyl,C=Cc1ccccc1C1CC1,C=Cc1ccc[c]c1C1CC1 + [H],469
ethynyl,C#Cc1ccccc1C=C,C#Cc1[c]cccc1C=C + [H],476
carboxy,C=Cc1ccccc1C(=O)O,C=Cc1ccc[c]c1C(=O)O + [H],474
amino,C=Cc1ccccc1N,C=Cc1ccc[c]c1N + [H],473
cyano,C=Cc1ccccc1C#N,C=Cc1ccc[c]c1C#N + [H],479
ethyl,C=Cc1ccccc1CC,C=Cc1ccc[c]c1CC + [H],470
dimethylamino,C=Cc1ccccc1N(C)C,C=Cc1ccc[c]c1N(C)C + [H],468
H,C=Cc1ccccc1,C=Cc1c[c]ccc1 + [H],471
carbamoyl,C=Cc1ccccc1C(N)=O,C=Cc1ccc[c]c1C(N)=O + [H],467
hydroxy,C=Cc1ccccc1O,C=Cc1ccc[c]c1O + [H],474
nitro,C=Cc1ccccc1[N+](=O)[O-],C=Cc1ccc[c]c1[N+](=O)[O-] + [H],482
acetamido,C=Cc1ccccc1NC(C)=O,C=Cc1ccc[c]c1NC(C)=O + [H],472